Calculated reaction thermochemistry (isolated molecules, 298.15 K, ±0.03 eV):

reaction: type; reaction enthalpy (eV)
- CC(=O)CN(C)C(=O)Cc1ccncc1 + ClCl = CC(=O)CN(CCl)C(=O)Cc1ccncc1 + Cl: chlorination of a saturated carbon; -1.312
- CC(=O)CN(C)C(=O)Cc1ccncc1 + O[N+](=O)[O-] = CC(=O)CN(C)C(=O)Cc1ccncc1[N+](=O)[O-] + O: nitration of the aromatic ring with nitric acid; -1.194
- C#CC1=NNCC1 + ClCl = C#CC1=NNC(Cl)C1 + Cl: chlorination of a saturated carbon; -1.454
- C#CC1=NNCC1 + ClCl = C#CC1=NNCC1Cl + Cl: chlorination of a saturated carbon; -1.219